# Conformers, calculated (gas phase, atoms numbered as in the SMILES, hydrogens last, machine-learned potential, ±0.1 kcal/mol)

## O=C(/C=C\CC1CC1)CCO

{"conformer": "1", "shape": "O1-C2-C3-C4 11°; C3-C4-C5-C6 -106°; C4-C5-C6-C7 155°; O1-C2-C9-C10 4°; C2-C9-C10-O11 -63°; hydrogen bond O11-H···O1 2.14 Å", "delta_e_kcal_per_mol": 0.00}
{"conformer": "2", "shape": "O1-C2-C3-C4 -18°; C3-C4-C5-C6 -132°; C4-C5-C6-C7 -151°; O1-C2-C9-C10 4°; C2-C9-C10-O11 -64°; hydrogen bond O11-H···O1 2.15 Å", "delta_e_kcal_per_mol": 0.27}
{"conformer": "3", "shape": "O1-C2-C3-C4 -16°; C3-C4-C5-C6 -145°; C4-C5-C6-C7 153°; O1-C2-C9-C10 -4°; C2-C9-C10-O11 63°; hydrogen bond O11-H···O1 2.13 Å", "delta_e_kcal_per_mol": 0.32}
{"conformer": "4", "shape": "O1-C2-C3-C4 -17°; C3-C4-C5-C6 -141°; C4-C5-C6-C7 152°; O1-C2-C9-C10 -3°; C2-C9-C10-O11 63°; hydrogen bond O11-H···O1 2.14 Å", "delta_e_kcal_per_mol": 0.33}
{"conformer": "5", "shape": "O1-C2-C3-C4 12°; C3-C4-C5-C6 -98°; C4-C5-C6-C7 -29°; O1-C2-C9-C10 6°; C2-C9-C10-O11 -64°; hydrogen bond O11-H···O1 2.13 Å", "delta_e_kcal_per_mol": 1.32}

## CP(C)[C@](O)(NCC#N)c1nnn[nH]1

{"conformer": "1", "shape": "C1-P2-C4-O5 52°; P2-C4-O5-H21 107°; P2-C4-N6-C7 174°; C4-N6-C7-C8 176°; P2-C4-C10-N11 -109°; hydrogen bond O5-H···N11 2.14 Å", "delta_e_kcal_per_mol": 0.00}
{"conformer": "2", "shape": "C1-P2-C4-O5 -49°; P2-C4-O5-H21 109°; P2-C4-N6-C7 175°; C4-N6-C7-C8 88°; P2-C4-C10-N11 -111°; hydrogen bond O5-H···N11 2.09 Å", "delta_e_kcal_per_mol": 0.43}
{"conformer": "3", "shape": "C1-P2-C4-O5 179°; P2-C4-O5-H21 -53°; P2-C4-N6-C7 -177°; C4-N6-C7-C8 -170°; P2-C4-C10-N11 77°", "delta_e_kcal_per_mol": 0.46}
{"conformer": "4", "shape": "C1-P2-C4-O5 49°; P2-C4-O5-H21 110°; P2-C4-N6-C7 170°; C4-N6-C7-C8 -82°; P2-C4-C10-N11 -111°; hydrogen bond O5-H···N11 2.13 Å", "delta_e_kcal_per_mol": 0.78}
{"conformer": "5", "shape": "C1-P2-C4-O5 -60°; P2-C4-O5-H21 -66°; P2-C4-N6-C7 -167°; C4-N6-C7-C8 -166°; P2-C4-C10-N11 70°", "delta_e_kcal_per_mol": 1.29}

## C=C[C@H](Oc1cccnc1)[C@H]1[C@H](C(=O)O)[C@@H](S)C[C@]1(N)CO

{"conformer": "1", "shape": "C1-C2-C3-O4 7°; C2-C3-O4-C5 82°; C3-O4-C5-C6 -10°; C2-C3-C11-C12 65°; C11-C12-C13-O14 -45°; hydrogen bond O22-H···N20 2.23 Å", "delta_e_kcal_per_mol": 0.00}
{"conformer": "2", "shape": "C1-C2-C3-O4 5°; C2-C3-O4-C5 82°; C3-O4-C5-C6 -10°; C2-C3-C11-C12 67°; C11-C12-C13-O14 -34°; hydrogen bond O22-H···N20 2.17 Å", "delta_e_kcal_per_mol": 1.50}
{"conformer": "3", "shape": "C1-C2-C3-O4 -133°; C2-C3-O4-C5 76°; C3-O4-C5-C6 -178°; C2-C3-C11-C12 73°; C11-C12-C13-O14 -9°; hydrogen bond O22-H···O14 2.27 Å", "delta_e_kcal_per_mol": 1.82}
{"conformer": "4", "shape": "C1-C2-C3-O4 15°; C2-C3-O4-C5 78°; C3-O4-C5-C6 177°; C2-C3-C11-C12 176°; C11-C12-C13-O14 -53°", "delta_e_kcal_per_mol": 3.90}
{"conformer": "5", "shape": "C1-C2-C3-O4 -122°; C2-C3-O4-C5 152°; C3-O4-C5-C6 -177°; C2-C3-C11-C12 -52°; C11-C12-C13-O14 -12°", "delta_e_kcal_per_mol": 4.01}

## NC[C@H]1C[C@H](C2CC2)CC[C@@H]1CO

{"conformer": "1", "shape": "H14-N1-C2-C3 174°; N1-C2-C3-C4 169°; C4-C5-C6-C7 84°; C10-C11-C12-O13 174°; C11-C12-O13-H34 -57°; C2 on C3 axial; C6 on C5 equatorial; C12 on C11 axial", "delta_e_kcal_per_mol": 0.00}
{"conformer": "2", "shape": "H14-N1-C2-C3 167°; N1-C2-C3-C4 155°; C4-C5-C6-C7 152°; C10-C11-C12-O13 -69°; C11-C12-O13-H34 -78°; hydrogen bond O13-H···N1 1.97 Å", "delta_e_kcal_per_mol": 0.42}
{"conformer": "3", "shape": "H14-N1-C2-C3 63°; N1-C2-C3-C4 59°; C4-C5-C6-C7 153°; C10-C11-C12-O13 174°; C11-C12-O13-H34 -64°; C2 on C3 axial; C6 on C5 equatorial; C12 on C11 axial", "delta_e_kcal_per_mol": 0.57}
{"conformer": "4", "shape": "H14-N1-C2-C3 72°; N1-C2-C3-C4 170°; C4-C5-C6-C7 153°; C10-C11-C12-O13 61°; C11-C12-O13-H34 -71°; C2 on C3 axial; C6 on C5 equatorial; C12 on C11 axial", "delta_e_kcal_per_mol": 1.43}
{"conformer": "5", "shape": "H14-N1-C2-C3 68°; N1-C2-C3-C4 61°; C4-C5-C6-C7 -151°; C10-C11-C12-O13 171°; C11-C12-O13-H34 73°; C2 on C3 axial; C6 on C5 equatorial; C12 on C11 axial", "delta_e_kcal_per_mol": 2.59}

## NC[C@H]1C[C@@H](C2CC2)CC[C@@H]1CO

{"conformer": "1", "shape": "H14-N1-C2-C3 -176°; N1-C2-C3-C4 159°; C4-C5-C6-C7 -154°; C10-C11-C12-O13 163°; C11-C12-O13-H34 73°; C2 on C3 equatorial; C6 on C5 equatorial; C12 on C11 equatorial; hydrogen bond O13-H···N1 1.85 Å", "delta_e_kcal_per_mol": 0.00}
{"conformer": "2", "shape": "H14-N1-C2-C3 165°; N1-C2-C3-C4 151°; C4-C5-C6-C7 -154°; C10-C11-C12-O13 -72°; C11-C12-O13-H34 -80°; C2 on C3 equatorial; C6 on C5 equatorial; C12 on C11 equatorial; hydrogen bond O13-H···N1 2.01 Å", "delta_e_kcal_per_mol": 0.61}
{"conformer": "3", "shape": "H14-N1-C2-C3 165°; N1-C2-C3-C4 151°; C4-C5-C6-C7 48°; C10-C11-C12-O13 -72°; C11-C12-O13-H34 -80°; C2 on C3 equatorial; C6 on C5 equatorial; C12 on C11 equatorial; hydrogen bond O13-H···N1 2.01 Å", "delta_e_kcal_per_mol": 2.34}
{"conformer": "4", "shape": "H14-N1-C2-C3 167°; N1-C2-C3-C4 -67°; C4-C5-C6-C7 -154°; C10-C11-C12-O13 -68°; C11-C12-O13-H34 65°; C2 on C3 equatorial; C6 on C5 equatorial; C12 on C11 equatorial", "delta_e_kcal_per_mol": 4.08}
{"conformer": "5", "shape": "H14-N1-C2-C3 84°; N1-C2-C3-C4 156°; C4-C5-C6-C7 -84°; C10-C11-C12-O13 158°; C11-C12-O13-H34 -61°; C2 on C3 equatorial; C6 on C5 equatorial; C12 on C11 equatorial; hydrogen bond N1-H···O13 2.06 Å", "delta_e_kcal_per_mol": 4.25}

## CCc1ccccc1C(=O)O[C@H]1CCc2cnoc2C1

{"conformer": "1", "shape": "C1-C2-C3-C4 -90°; C7-C8-C9-O10 160°; C8-C9-O11-C12 178°; C9-O11-C12-C13 82°", "delta_e_kcal_per_mol": 0.00}
{"conformer": "2", "shape": "C1-C2-C3-C4 -104°; C7-C8-C9-O10 -153°; C8-C9-O11-C12 -178°; C9-O11-C12-C13 161°", "delta_e_kcal_per_mol": 0.46}
{"conformer": "3", "shape": "C1-C2-C3-C4 -85°; C7-C8-C9-O10 -29°; C8-C9-O11-C12 179°; C9-O11-C12-C13 82°", "delta_e_kcal_per_mol": 0.86}
{"conformer": "4", "shape": "C1-C2-C3-C4 -6°; C7-C8-C9-O10 -162°; C8-C9-O11-C12 -178°; C9-O11-C12-C13 82°", "delta_e_kcal_per_mol": 1.13}